**Computed vibrations (isolated molecules, harmonic)**

C=C(C)CC(=S)OCO, C6H10O2S:

Frequencies (harmonic, cm-1): 25, 55, 72, 159, 186, 204, 275, 311, 393, 402, 455, 469, 565, 646, 658, 692, 791, 840, 912, 921, 980, 998, 1043, 1063, 1073, 1130, 1165, 1237, 1283, 1308, 1317, 1345, 1421, 1437, 1453, 1466, 1474, 1491, 1502, 1513, 1705, 3034, 3050, 3070, 3098, 3132, 3138, 3147, 3178, 3237, 3732
Zero-point energy: 97.6 kcal/mol
Entropy at 298.15 K (vibrations below 60 cm^-1 counted as 60): 418.2 J/(mol K)
Rotational constants (GHz): 2.037, 0.944, 0.774

C=CC[N@@]1C[C@@H]1N, C5H10N2:

Frequencies (harmonic, cm-1): 81, 134, 179, 253, 302, 330, 450, 459, 570, 592, 788, 844, 897, 906, 939, 943, 1002, 1023, 1040, 1068, 1101, 1116, 1141, 1234, 1257, 1302, 1307, 1323, 1396, 1447, 1458, 1490, 1522, 1666, 1694, 2935, 3043, 3111, 3140, 3150, 3161, 3204, 3249, 3506, 3594
Zero-point energy: 93.4 kcal/mol
Entropy at 298.15 K (vibrations below 60 cm^-1 counted as 60): 355.2 J/(mol K)
Rotational constants (GHz): 4.499, 1.989, 1.496

COc1ccc([C@@H]2C[N@]2F)cc1, C9H10FNO:

Frequencies (harmonic, cm-1): 19, 62, 105, 155, 176, 258, 274, 338, 349, 410, 423, 496, 515, 523, 612, 646, 690, 741, 756, 808, 824, 847, 850, 943, 956, 978, 1006, 1032, 1081, 1092, 1119, 1132, 1179, 1183, 1194, 1202, 1214, 1260, 1289, 1337, 1349, 1409, 1452, 1480, 1489, 1507, 1518, 1562, 1630, 1668, 3022, 3091, 3152, 3156, 3160, 3182, 3189, 3209, 3222, 3252
Zero-point energy: 109.8 kcal/mol
Entropy at 298.15 K (vibrations below 60 cm^-1 counted as 60): 427.2 J/(mol K)
Rotational constants (GHz): 2.588, 0.469, 0.448

OCCn1nnnc1/C=C/c1cnc2sncc2c1, C11H10N6OS:

Frequencies (harmonic, cm-1): 16, 34, 40, 64, 83, 107, 148, 159, 177, 196, 213, 245, 275, 323, 339, 386, 394, 440, 476, 517, 524, 525, 567, 613, 673, 695, 708, 716, 742, 753, 765, 825, 856, 863, 888, 895, 932, 957, 982, 986, 998, 1020, 1067, 1108, 1122, 1128, 1147, 1183, 1214, 1257, 1261, 1273, 1281, 1296, 1302, 1336, 1343, 1352, 1366, 1403, 1410, 1448, 1459, 1479, 1493, 1513, 1523, 1555, 1583, 1640, 1699, 3027, 3075, 3091, 3148, 3165, 3174, 3181, 3195, 3212, 3862
Zero-point energy: 133.6 kcal/mol
Entropy at 298.15 K (vibrations below 60 cm^-1 counted as 60): 544.4 J/(mol K)
Rotational constants (GHz): 0.960, 0.130, 0.116

COc1nc2ccc(SC)cc2[nH]1, C9H10N2OS:

Frequencies (harmonic, cm-1): 24, 58, 110, 141, 152, 177, 185, 229, 249, 292, 361, 383, 399, 413, 452, 546, 589, 627, 709, 711, 732, 735, 768, 835, 864, 876, 939, 965, 975, 992, 1008, 1083, 1091, 1140, 1190, 1212, 1235, 1245, 1299, 1320, 1350, 1352, 1456, 1472, 1478, 1490, 1494, 1495, 1510, 1520, 1608, 1626, 1679, 3046, 3065, 3140, 3144, 3148, 3182, 3190, 3198, 3210, 3685
Zero-point energy: 112.7 kcal/mol
Entropy at 298.15 K (vibrations below 60 cm^-1 counted as 60): 459.4 J/(mol K)
Rotational constants (GHz): 2.525, 0.320, 0.297